Heats of reaction (calculated, gas phase, 298.15 K, ±3 kJ/mol):

| reaction | type | reaction enthalpy (kJ/mol) |
| --- | --- | --- |
| C=Cc1ccc(C#N)c([N+](=O)[O-])n1 + O → C=Cc1ccc(C#N)cn1 + O[N+](=O)[O-] | reverse of the nitration of the aromatic ring with nitric acid | 96 |
| C=CCC#CCC=O + [H][H] → C=CCC#CCCO | reverse of the loss of hydrogen from the alcohol | -81 |